Conformers, calculated (isolated molecules, atoms numbered as in the SMILES, hydrogens last, ±0.4 kJ/mol)

**N[C@H](CCO)c1cc(S(=O)(=O)C/C=N/O)ccc1C(F)(F)F**

conformer: shape, ΔE (kJ/mol)
1: H23-N1-C2-C3 -175°; N1-C2-C3-C4 178°; C2-C3-C4-O5 -71°; C3-C4-O5-H30 79°; N1-C2-C6-C7 57°, 0.00
2: H23-N1-C2-C3 -175°; N1-C2-C3-C4 168°; C2-C3-C4-O5 65°; C3-C4-O5-H30 66°; N1-C2-C6-C7 67°, 3.08
3: H23-N1-C2-C3 66°; N1-C2-C3-C4 66°; C2-C3-C4-O5 61°; C3-C4-O5-H30 61°; N1-C2-C6-C7 46°, 3.94
4: H23-N1-C2-C3 -179°; N1-C2-C3-C4 67°; C2-C3-C4-O5 176°; C3-C4-O5-H30 178°; N1-C2-C6-C7 41°, 12.64
5: H23-N1-C2-C3 -174°; N1-C2-C3-C4 -67°; C2-C3-C4-O5 -71°; C3-C4-O5-H30 -39°; N1-C2-C6-C7 -162°; hydrogen bond O5-H···N14 2.00 Å; hydrogen bond O15-H···O5 2.17 Å, 13.61

**N[C@H](CCO)c1cc(S(=O)(=O)C/C=N\O)ccc1C(F)(F)F**

1: H23-N1-C2-C3 74°; N1-C2-C3-C4 64°; C2-C3-C4-O5 -71°; C3-C4-O5-H30 47°; N1-C2-C6-C7 78°; hydrogen bond O5-H···N1 2.01 Å, 0.00
2: H23-N1-C2-C3 -85°; N1-C2-C3-C4 -75°; C2-C3-C4-O5 60°; C3-C4-O5-H30 -164°; N1-C2-C6-C7 32°; hydrogen bond N1-H···O5 2.16 Å; hydrogen bond O5-H···N14 2.12 Å, 4.15
3: H23-N1-C2-C3 -166°; N1-C2-C3-C4 -176°; C2-C3-C4-O5 -60°; C3-C4-O5-H30 161°; N1-C2-C6-C7 -136°; hydrogen bond O5-H···N14 2.13 Å, 14.49
4: H23-N1-C2-C3 62°; N1-C2-C3-C4 65°; C2-C3-C4-O5 178°; C3-C4-O5-H30 75°; N1-C2-C6-C7 47°, 16.59
5: H23-N1-C2-C3 54°; N1-C2-C3-C4 -77°; C2-C3-C4-O5 58°; C3-C4-O5-H30 167°; N1-C2-C6-C7 41°; hydrogen bond N1-H···O5 2.17 Å, 20.42